# House of single atoms of F and Li, Li9F7, calculated

Start (Å):
F (-3.76, 0.03, 0.03); Li (-1.92, -0.03, 0.01); Li (-0.22, 0.07, 0.04); F (1.55, -0.05, 0.05); F (3.43, -0.05, -0.02); F (3.77, 1.21, -0.05); F (3.75, 3.14, 0.11); Li (3.87, 4.89, 0.05); Li (2.71, 6.26, -0.08); Li (1.44, 7.49, 0.07); Li (0.20, 8.67, -0.01); F (-1.14, 7.77, 0.01); Li (-2.41, 6.34, 0.02); Li (-3.54, 5.23, 0.00); F (-3.83, 3.50, 0.04); Li (-3.83, 1.73, 0.14)

Relaxed: Li6F5 and Li3F2
Energy released: 2947 kJ/mol, ±2%

Relaxed positions (Å):
F -5.80 2.12 -0.67
Li -4.17 1.78 -0.38
Li -1.80 1.89 1.63
F -0.20 2.18 1.10
F 6.35 4.23 -0.18
F 3.10 3.07 0.35
F 4.02 5.10 -1.21
Li 5.71 5.40 -1.21
Li 4.71 3.70 0.06
Li 1.41 2.64 0.53
Li 2.46 4.35 -0.85
F 0.76 3.90 -0.69
Li -0.82 3.39 -0.16
Li -3.89 4.18 1.22
F -5.45 4.70 0.90
Li -6.35 3.58 -0.00

Heated to 2200 K, 1.5 ps at each temperature: Li9F7


# House of single atoms of O and Si, Si8O8

Start (Å):
O (-3.42, 0.06, -0.02); Si (-1.83, -0.02, 0.05); O (-0.32, 0.14, 0.03); Si (1.38, -0.04, 0.01); O (2.92, -0.06, 0.16); Si (3.54, 1.23, 0.02); O (3.42, 2.80, -0.01); Si (3.38, 4.36, -0.16); O (2.46, 5.57, 0.04); Si (1.30, 6.74, -0.00); O (0.08, 7.86, 0.00); Si (-1.05, 7.09, -0.02); O (-2.09, 5.83, -0.06); Si (-3.26, 4.78, 0.09); O (-3.36, 3.17, -0.06); Si (-3.49, 1.67, 0.05)

Relaxed: Si8O8
Energy released: 493 kcal/mol, ±2%